Computed proton affinities (isolated molecules, 298.15 K, from a machine-learned potential, ±0.5 kcal/mol)

**CS(=O)C=CC[SiH3]**

ion formed: atom, proton affinity (kcal/mol)
CS(=[OH+])C=CC[SiH3]: O, 217.5

**FC(F)(F)OC=CC[SiH3]**

FC(F)(F)[OH+]C=CC[SiH3]: O, 163.4